**Bond strengths (computed, gas phase, 298.15 K, from a machine-learned potential, ±2 kJ/mol)**

COC(=O)c1cc(CN)on1

{"bond": "C-H", "radicals_formed": "COC(=O)c1[c]c(CN)on1 + hydrogen atom ([H])", "bond_dissociation_enthalpy_kj_per_mol": 513.4}
{"bond": "C-C", "radicals_formed": "CO[C]=O + NCc1c[c]no1", "bond_dissociation_enthalpy_kj_per_mol": 451.4}
{"bond": "C-C", "radicals_formed": "COC(=O)c1c[c]on1 + [CH2]N", "bond_dissociation_enthalpy_kj_per_mol": 437.8}
{"bond": "N-H", "radicals_formed": "COC(=O)c1cc(C[NH])on1 + hydrogen atom ([H])", "bond_dissociation_enthalpy_kj_per_mol": 422.3}
{"bond": "C-O", "radicals_formed": "methoxy radical (C[O]) + NCc1cc([C]=O)no1", "bond_dissociation_enthalpy_kj_per_mol": 421.9}
{"bond": "C-H", "radicals_formed": "[CH2]OC(=O)c1cc(CN)on1 + hydrogen atom ([H])", "bond_dissociation_enthalpy_kj_per_mol": 416.4}
{"bond": "C-O", "radicals_formed": "methyl radical ([CH3]) + NCc1cc(C([O])=O)no1", "bond_dissociation_enthalpy_kj_per_mol": 375.1}
{"bond": "C-H", "radicals_formed": "COC(=O)c1cc([CH]N)on1 + hydrogen atom ([H])", "bond_dissociation_enthalpy_kj_per_mol": 337.3}
{"bond": "C-N", "radicals_formed": "[CH2]c1cc(C(=O)OC)no1 + amino radical ([NH2])", "bond_dissociation_enthalpy_kj_per_mol": 305.7}

COC(=O)c1cc(CO)on1

{"bond": "C-H", "radicals_formed": "COC(=O)c1[c]c(CO)on1 + hydrogen atom ([H])", "bond_dissociation_enthalpy_kj_per_mol": 515.1}
{"bond": "C-C", "radicals_formed": "CO[C]=O + OCc1c[c]no1", "bond_dissociation_enthalpy_kj_per_mol": 451.0}
{"bond": "C-C", "radicals_formed": "COC(=O)c1c[c]on1 + [CH2]O", "bond_dissociation_enthalpy_kj_per_mol": 447.2}
{"bond": "O-H", "radicals_formed": "COC(=O)c1cc(C[O])on1 + hydrogen atom ([H])", "bond_dissociation_enthalpy_kj_per_mol": 443.2}
{"bond": "C-O", "radicals_formed": "methoxy radical (C[O]) + O=[C]c1cc(CO)on1", "bond_dissociation_enthalpy_kj_per_mol": 421.7}
{"bond": "C-H", "radicals_formed": "[CH2]OC(=O)c1cc(CO)on1 + hydrogen atom ([H])", "bond_dissociation_enthalpy_kj_per_mol": 417.9}
{"bond": "C-O", "radicals_formed": "methyl radical ([CH3]) + [O]C(=O)c1cc(CO)on1", "bond_dissociation_enthalpy_kj_per_mol": 375.3}
{"bond": "C-H", "radicals_formed": "COC(=O)c1cc([CH]O)on1 + hydrogen atom ([H])", "bond_dissociation_enthalpy_kj_per_mol": 350.2}
{"bond": "C-O", "radicals_formed": "[CH2]c1cc(C(=O)OC)no1 + hydroxyl radical ([OH])", "bond_dissociation_enthalpy_kj_per_mol": 332.9}